Tautomers (calculated, isolated molecules, 298.15 K, ±0.02 eV)

| tautomer A | tautomer B | ΔH (A to B) (eV) | ΔG (A to B) (eV) |
| --- | --- | --- | --- |
| C=C(C)CC(OC(=C)O)C1CO1 | C=C(C)CC(OC(C)=O)C1CO1 | -1.101 | -1.187 |